Calculated tautomers (isolated molecules, 298.15 K, from a machine-learned potential, ±2 kJ/mol)

tautomer A	tautomer B	ΔH (A to B) (kJ/mol)	ΔG (A to B) (kJ/mol)
NCc1cccc(OC[N+](=O)[O-])c1	NCc1cccc(OC=[N+]([O-])O)c1	63.8	61.8
CC(=O)NC(N)C(=O)OCN	CC(O)=NC(N)=C(O)OCN	115.7	121.4
CC(=O)NC(N)C(=O)OCN	C=C(O)N=C(N)C(O)OCN	137.7	145.6
CC(=O)NC(N)C(=O)OCN	C=C(O)NC(N)C(=O)OCN	111.1	117.1
CC(=O)NC(N)C(=O)OCN	C=C(O)NC(=N)C(O)OCN	139.4	144.6
CC(=O)c1cccc(NCO)c1	C=C(O)c1cccc(NCO)c1	53.6	55.6
FC(F)(F)c1cc(Cc2ccccc2)[nH]n1	FC(F)(F)c1cc(Cc2ccccc2)n[nH]1	6.5	6.2
CSC(N)C(=O)NCC#N	CSC(N)=C(O)NCC#N	65.5	66.9
CSC(N)C(=O)NCC#N	CSC(=N)C(O)NCC#N	66.9	69.3
CSC(N)C(=O)NCC#N	CSC(N)C(O)=NCC#N	51.4	53.6
NNCOc1cnc[nH]1	NNCOc1c[nH]cn1	-10.8	-13.7
N#CCNS(=O)(=O)CC=O	N#CCNS(=O)(=O)C=CO	21.8	20.9
COC(=O)COCOc1ccccc1	COC(O)=COCOc1ccccc1	110.3	112.2